# Calculated conformers (isolated molecules, atoms numbered as in the SMILES, hydrogens last, ±0.4 kJ/mol)

## CC(C)(C)[C@H]1CCN[C@H]2C[C@@H]3OCC[C@H]3[C@H]2[C@H]1Br

{"conformer": "1", "shape": "C1-C2-C5-C6 -168°", "delta_e_kj_per_mol": 0.00}
{"conformer": "2", "shape": "C1-C2-C5-C6 70°", "delta_e_kj_per_mol": 21.46}
{"conformer": "3", "shape": "C1-C2-C5-C6 -174°", "delta_e_kj_per_mol": 31.34}

## CC(C)(C)[C@H]1CCN[C@@H]2C[C@H]3OCC[C@H]3[C@@H]2[C@H]1Br

{"conformer": "1", "shape": "C1-C2-C5-C6 163°", "delta_e_kj_per_mol": 0.00}
{"conformer": "2", "shape": "C1-C2-C5-C6 -174°", "delta_e_kj_per_mol": 8.81}
{"conformer": "3", "shape": "C1-C2-C5-C6 -76°", "delta_e_kj_per_mol": 11.51}
{"conformer": "4", "shape": "C1-C2-C5-C6 -49°", "delta_e_kj_per_mol": 25.43}

## Fc1ccc(C/N=C/c2ccccc2)cc1

{"conformer": "1", "shape": "C4-C5-C6-N7 -49°; C5-C6-N7-C8 -123°; N7-C8-C9-C10 -1°", "delta_e_kj_per_mol": 0.00}
{"conformer": "2", "shape": "C4-C5-C6-N7 -42°; C5-C6-N7-C8 -123°; N7-C8-C9-C10 180°", "delta_e_kj_per_mol": 0.07}
{"conformer": "3", "shape": "C4-C5-C6-N7 -60°; C5-C6-N7-C8 -120°; N7-C8-C9-C10 -2°", "delta_e_kj_per_mol": 0.12}
{"conformer": "4", "shape": "C4-C5-C6-N7 -157°; C5-C6-N7-C8 -122°; N7-C8-C9-C10 -180°", "delta_e_kj_per_mol": 0.19}
{"conformer": "5", "shape": "C4-C5-C6-N7 162°; C5-C6-N7-C8 125°; N7-C8-C9-C10 -179°", "delta_e_kj_per_mol": 0.20}

## Fc1ccc(C/N=C\c2ccccc2)cc1

{"conformer": "1", "shape": "C4-C5-C6-N7 157°; C5-C6-N7-C8 -105°; N7-C8-C9-C10 -138°", "delta_e_kj_per_mol": 0.00}
{"conformer": "2", "shape": "C4-C5-C6-N7 -40°; C5-C6-N7-C8 -143°; N7-C8-C9-C10 140°", "delta_e_kj_per_mol": 2.01}